**Reaction enthalpies from bond strengths, calculated (gas phase, 298.15 K, bond dissociation enthalpies in kJ/mol, ±2 kJ/mol)**

Nc1ccc(C2COC(=O)C2)cc1 + hydrogen chloride, Cl -> Nc1ccc(C2(Cl)COC(=O)C2)cc1 + hydrogen, [H][H]
Broken: C-H in Nc1ccc(C2COC(=O)C2)cc1 354, Cl-H in hydrogen chloride, Cl 431
Formed: C-Cl in Nc1ccc(C2(Cl)COC(=O)C2)cc1 289, H-H in hydrogen, [H][H] 435
ΔH = 785 - 724 = 61 kJ/mol